## Isomers, computed (isolated molecules, 298.15 K)

### C9H14N2Si (±0.2 kcal/mol)

isomer	relative enthalpy (kcal/mol)
CN(/C=C\c1ccncc1)C[SiH3]	4.1
CN(/C=C/c1ccncc1)C[SiH3]	0.0

### C13H12N4O (±0.8 kcal/mol)

isomer	relative enthalpy (kcal/mol)
Cc1ccc(/N=C/c2cccc(C(N)=O)c2)nn1	15.2
c1ccc2c(CCCc3nnco3)ncnc2c1	13.0
O=C(C[C@@H]1Cc2ncncc2N1)c1cccnc1	10.1
O=C(N[C@@H]1CCc2nccnc21)c1ccncc1	0.0

### C8H11N5OS (±0.7 kcal/mol)

isomer	relative enthalpy (kcal/mol)
C[C@@H](Sc1conn1)n1cccc1NN	49.6
O=C(N[C@@H]1CCNCS1)c1cnnnc1	16.8
CCOCc1nc(CN)nc2nnsc12	0.0

### C8H9BF2O2 (±0.6 kcal/mol)

isomer	relative enthalpy (kcal/mol)
OB(O)[C@@H](F)Cc1ccc(F)cc1	7.5
OB(O)C[C@@H](F)c1ccc(F)cc1	4.9
OB(O)[C@@H](c1ccccc1)C(F)F	0.0

### C11H14OS (±0.2 kcal/mol)

isomer	relative enthalpy (kcal/mol)
C[S@@](=O)C/C=C\Cc1ccccc1	0.8
C[S@@](=O)C/C=C/Cc1ccccc1	0.0

### C8H19N3O2 (±0.6 kcal/mol)

isomer	relative enthalpy (kcal/mol)
CC(C)O[C@@H]1CC[C@@H](NN)NCO1	30.8
NC[C@@H]1CC[C@@H](C[C@H](O)NN)CO1	22.8
CN(C)CNC(=O)[C@@H](CO)CCN	0.0

### C10H14O (±0.5 kcal/mol)

isomer	relative enthalpy (kcal/mol)
C#CCCO/C=C/C1CCC1	76.2
C=C/C=C(/C=C)C(=O)C(C)C	30.3
CC(C)c1ccc(C2CC2)o1	23.5
C=CC[C@@H]1CCC=C[C@H]1C=O	23.3
OCCC1=C[C@@H]2C=CC[C@H]1C2	21.5
CCOc1ccc(CC)cc1	0.0

### C13H23ClFN (±0.3 kcal/mol)

isomer	relative enthalpy (kcal/mol)
CC(C)(C)N[C@@H]1CC[C@@H]2CCC[C@@H](F)[C@@]21Cl	0.9
CC(C)(C)N[C@@H]1CC[C@@H]2CCC[C@H](F)[C@]21Cl	0.7
CC(C)(C)N[C@@H]1CC[C@@H]2CCC[C@@H](F)[C@]21Cl	0.0
CC(C)(C)N[C@@H]1CC[C@H]2CCC[C@@H](F)[C@@]21Cl	0.0